Vibrations (computed, isolated molecules, harmonic)

**C=NC(=O)CC(=O)OC, C5H7NO3**

Frequencies (harmonic, cm-1): 30, 66, 89, 136, 150, 171, 261, 308, 361, 394, 521, 594, 627, 737, 818, 839, 929, 973, 1039, 1082, 1158, 1186, 1214, 1227, 1237, 1279, 1371, 1451, 1481, 1498, 1508, 1511, 1705, 1779, 1793, 3069, 3082, 3084, 3142, 3153, 3187, 3191
Zero-point energy: 320 kJ/mol
Entropy at 298.15 K (vibrations below 60 cm^-1 counted as 60): 409.6 J/(mol K)
Rotational constants (GHz): 3.467, 0.983, 0.869

**C=C[C@@H](O)Oc1ccccc1, C9H10O2**

Frequencies (harmonic, cm-1): 50, 78, 93, 159, 242, 278, 327, 336, 390, 420, 508, 539, 584, 613, 637, 703, 706, 766, 837, 845, 907, 951, 965, 980, 998, 1013, 1018, 1024, 1047, 1074, 1105, 1159, 1170, 1198, 1262, 1303, 1315, 1324, 1360, 1371, 1441, 1459, 1493, 1533, 1638, 1651, 1697, 3050, 3158, 3184, 3188, 3191, 3205, 3212, 3229, 3252, 3805
Zero-point energy: 449 kJ/mol
Entropy at 298.15 K (vibrations below 60 cm^-1 counted as 60): 411.9 J/(mol K)
Rotational constants (GHz): 3.446, 0.578, 0.513

**N#C/C=C\c1cccc(C=O)c1, C10H7NO**

Frequencies (harmonic, cm-1): 16, 109, 120, 148, 150, 234, 263, 313, 395, 431, 444, 470, 523, 608, 655, 696, 711, 760, 787, 818, 930, 930, 947, 981, 998, 1010, 1016, 1022, 1120, 1166, 1199, 1238, 1268, 1341, 1352, 1411, 1437, 1476, 1525, 1631, 1647, 1666, 1757, 2268, 2939, 3169, 3179, 3188, 3204, 3205, 3231
Zero-point energy: 371 kJ/mol
Entropy at 298.15 K (vibrations below 60 cm^-1 counted as 60): 419.3 J/(mol K)
Rotational constants (GHz): 2.367, 0.502, 0.414

**NC(=O)CNC(=O)c1cccc(N)c1, C9H11N3O2**

Frequencies (harmonic, cm-1): 31, 43, 51, 111, 161, 172, 225, 257, 269, 299, 325, 393, 414, 426, 440, 474, 504, 534, 546, 568, 619, 658, 686, 696, 751, 759, 808, 813, 892, 897, 911, 916, 985, 1012, 1018, 1064, 1094, 1138, 1149, 1163, 1191, 1256, 1292, 1331, 1347, 1353, 1361, 1408, 1471, 1493, 1528, 1565, 1627, 1637, 1654, 1672, 1709, 1769, 3081, 3157, 3176, 3190, 3191, 3206, 3527, 3572, 3659, 3676, 3704
Zero-point energy: 527 kJ/mol
Entropy at 298.15 K (vibrations below 60 cm^-1 counted as 60): 475.0 J/(mol K)
Rotational constants (GHz): 1.682, 0.319, 0.289

**NCc1ccc(-c2ccc(F)cc2)o1, C11H10FNO**

Frequencies (harmonic, cm-1): 22, 54, 78, 106, 134, 208, 234, 293, 333, 366, 395, 415, 424, 481, 518, 600, 638, 645, 669, 725, 734, 798, 827, 831, 848, 857, 879, 906, 940, 958, 977, 988, 1032, 1037, 1078, 1103, 1115, 1159, 1178, 1233, 1265, 1269, 1310, 1316, 1328, 1368, 1382, 1408, 1450, 1484, 1539, 1599, 1636, 1648, 1665, 1669, 3059, 3112, 3194, 3208, 3218, 3222, 3255, 3267, 3500, 3584
Zero-point energy: 495 kJ/mol
Entropy at 298.15 K (vibrations below 60 cm^-1 counted as 60): 455.8 J/(mol K)
Rotational constants (GHz): 1.958, 0.313, 0.276

**CC(C)(C)[C@@H]1C[C@@H]2C[C@@H]2C[C@@]1(S)CC(=O)c1cccc(/C=N/O)c1, C20H27NO2S**

Frequencies (harmonic, cm-1): 10, 24, 51, 64, 75, 80, 94, 113, 131, 158, 168, 174, 186, 201, 210, 235, 251, 265, 283, 297, 308, 310, 323, 332, 342, 362, 375, 391, 406, 414, 419, 446, 449, 467, 472, 491, 509, 517, 579, 589, 610, 647, 655, 696, 702, 777, 796, 805, 824, 827, 846, 856, 890, 902, 928, 929, 935, 946, 951, 952, 963, 970, 977, 992, 995, 999, 1004, 1015, 1027, 1034, 1050, 1055, 1064, 1067, 1101, 1115, 1119, 1127, 1152, 1175, 1186, 1193, 1214, 1223, 1245, 1247, 1258, 1268, 1276, 1292, 1300, 1312, 1314, 1337, 1345, 1367, 1381, 1388, 1392, 1400, 1406, 1430, 1434, 1446, 1449, 1473, 1485, 1489, 1495, 1498, 1502, 1514, 1517, 1519, 1522, 1532, 1628, 1648, 1681, 1742, 2709, 2984, 3008, 3021, 3028, 3037, 3057, 3074, 3086, 3098, 3103, 3104, 3109, 3121, 3124, 3127, 3133, 3134, 3144, 3153, 3165, 3179, 3197, 3212, 3218, 3227, 3842
Zero-point energy: 1135 kJ/mol
Entropy at 298.15 K (vibrations below 60 cm^-1 counted as 60): 674.9 J/(mol K)
Rotational constants (GHz): 0.409, 0.100, 0.095